Conformers, calculated (gas phase, atoms numbered as in the SMILES, hydrogens last, ±0.4 kJ/mol)

C[C@](CO)(B(O)O)c1snnc1/N=N/c1ncno1

conformer,shape,energy above the lowest (kJ/mol)
1,C1-C2-C3-O4 58°; C2-C3-O4-H25 167°; C1-C2-B5-O6 164°; C2-B5-O6-H26 176°; C2-B5-O7-H27 -161°; hydrogen bond O7-H···N16 2.29 Å,0.0
2,C1-C2-C3-O4 -59°; C2-C3-O4-H25 -69°; C1-C2-B5-O6 -59°; C2-B5-O6-H26 -180°; C2-B5-O7-H27 173°; hydrogen bond O4-H···O7 2.08 Å,3.3
3,C1-C2-C3-O4 -61°; C2-C3-O4-H25 81°; C1-C2-B5-O6 150°; C2-B5-O6-H26 178°; C2-B5-O7-H27 -12°,4.7
4,C1-C2-C3-O4 -63°; C2-C3-O4-H25 -159°; C1-C2-B5-O6 -8°; C2-B5-O6-H26 -159°; C2-B5-O7-H27 176°,8.7
5,C1-C2-C3-O4 59°; C2-C3-O4-H25 175°; C1-C2-B5-O6 -56°; C2-B5-O6-H26 -177°; C2-B5-O7-H27 176°,8.8

C[C@](CO)(B(O)O)c1snnc1/N=N\c1ncno1

conformer,shape,energy above the lowest (kJ/mol)
1,C1-C2-C3-O4 66°; C2-C3-O4-H25 -71°; C1-C2-B5-O6 47°; C2-B5-O6-H26 178°; C2-B5-O7-H27 9°; hydrogen bond O7-H···N16 2.02 Å,0.0
2,C1-C2-C3-O4 -62°; C2-C3-O4-H25 179°; C1-C2-B5-O6 -85°; C2-B5-O6-H26 177°; C2-B5-O7-H27 2°; hydrogen bond O7-H···O4 1.91 Å,1.1
3,C1-C2-C3-O4 63°; C2-C3-O4-H25 -74°; C1-C2-B5-O6 11°; C2-B5-O6-H26 -14°; C2-B5-O7-H27 -179°,13.9
4,C1-C2-C3-O4 -179°; C2-C3-O4-H25 68°; C1-C2-B5-O6 111°; C2-B5-O6-H26 -178°; C2-B5-O7-H27 -179°; hydrogen bond O4-H···O6 2.19 Å,14.0
5,C1-C2-C3-O4 179°; C2-C3-O4-H25 52°; C1-C2-B5-O6 -80°; C2-B5-O6-H26 -11°; C2-B5-O7-H27 1°,33.0

NC(=O)/C(=C/c1cccnn1)[C@H]1CCCO1

conformer,shape,energy above the lowest (kJ/mol)
1,H17-N1-C2-O3 8°; N1-C2-C4-C5 177°; C4-C5-C6-C7 155°; C2-C4-C12-C13 -76°; hydrogen bond N1-H···O16 1.89 Å,0.0
2,H17-N1-C2-O3 8°; N1-C2-C4-C5 170°; C4-C5-C6-C7 157°; C2-C4-C12-C13 -79°; hydrogen bond N1-H···O16 1.87 Å,0.6
3,H17-N1-C2-O3 10°; N1-C2-C4-C5 150°; C4-C5-C6-C7 43°; C2-C4-C12-C13 -53°; hydrogen bond N1-H···O16 2.08 Å,13.2